Reaction energies (computed, gas phase, 298.15 K, from a machine-learned potential, ±0.7 kcal/mol)

reaction: type | ΔH (kcal/mol)
CC(=O)NCN(C)C(=O)C[N+](=O)[O-] + chlorine (ClCl) ⇌ CC(=O)NC(Cl)N(C)C(=O)C[N+](=O)[O-] + hydrogen chloride (Cl): chlorination of a saturated carbon | -27.1
CC(=O)NCN(C)C(=O)C[N+](=O)[O-] + methane (C) ⇌ ethane (CC) + CN(CNC=O)C(=O)C[N+](=O)[O-]: exchange of groups with methane | 9.4
CC(=O)NCN(C)C(=O)Cc1ccccc1 + nitric acid (O[N+](=O)[O-]) ⇌ CC(=O)NCN(C)C(=O)Cc1ccc([N+](=O)[O-])cc1 + water (O): nitration of the aromatic ring with nitric acid | -29.4
CC(=O)NCN(C)C(=O)Cc1ccccc1 + methane (C) ⇌ ethane (CC) + CN(CNC=O)C(=O)Cc1ccccc1: exchange of groups with methane | 9.4
CC(=O)NCN(C)C(C)=O + methane (C) ⇌ ethane (CC) + CC(=O)NCN(C)C=O: exchange of groups with methane | 7.2
CC(=O)NCN(C)C(C)=O + water (O) ⇌ CC(=O)N(C)CN + acetic acid (CC(=O)O): hydrolysis of the C(=O)-N bond | 7.0
CC(=O)OCC(=O)N(C)C + chlorine (ClCl) ⇌ CC(=O)OCC(=O)N(C)CCl + hydrogen chloride (Cl): chlorination of a saturated carbon | -30.3
CC(=O)OCC(=O)N(C)C + water (O) ⇌ acetic acid (CC(=O)O) + CN(C)C(=O)CO: hydrolysis of the C(=O)-O bond | -0.5